Computed reaction thermochemistry (gas phase, 298.15 K, from a machine-learned potential, ±3 kJ/mol):

reaction	type	heat of reaction (kJ/mol)	Gibbs energy of reaction (kJ/mol)
O=C(O)CC=NCCc1ccccc1 + C (methane) ⇌ CCc1ccccc1 (ethylbenzene) + CN=CCC(=O)O	exchange of groups with methane	30.5	14.0
O=C(O)CC=NCCc1ccccc1 + [H][H] (hydrogen) ⇌ O=C(O)CCNCCc1ccccc1	hydrogenation of the C=N bond	-85.0	-47.0
O=C(O)CC=NCCc1ccccc1 + CO (methanol) ⇌ COC(=O)CC=NCCc1ccccc1 + O (water)	esterification with methanol	-16.9	-12.0
O=C(O)CC=NCCc1ccccc1 + O[N+](=O)[O-] (nitric acid) ⇌ O=C(O)CC=NCCc1ccccc1[N+](=O)[O-] + O (water)	nitration of the aromatic ring with nitric acid	-117.4	-109.2